# Enthalpies of homolysis of CON1CCC(c2ccccc2)C1 (computed, isolated molecules, 298.15 K, from a machine-learned potential, ±0.6 kcal/mol)

| bond | radicals formed | enthalpy of homolysis (kcal/mol) |
| --- | --- | --- |
| C-O | methyl radical ([CH3]) + [O]N1CCC(c2ccccc2)C1 | 52.4 |
| N-O | methoxy radical (C[O]) + c1ccc(C2CC[N]C2)cc1 | 52.0 |
| C-C | CON1C[CH]CC1 + phenyl radical ([c]1ccccc1) | 100.7 |
| C-H | [CH2]ON1CCC(c2ccccc2)C1 + hydrogen atom ([H]) | 96.2 |
| C-H | CON1[CH]CC(c2ccccc2)C1 + hydrogen atom ([H]) | 93.6 |
| C-H | CON1C[CH]C(c2ccccc2)C1 + hydrogen atom ([H]) | 97.8 |
| C-H | CON1CC[C](c2ccccc2)C1 + hydrogen atom ([H]) | 84.8 |
| C-H | CON1CCC(c2[c]cccc2)C1 + hydrogen atom ([H]) | 112.0 |
| C-H | CON1CCC(c2c[c]ccc2)C1 + hydrogen atom ([H]) | 112.2 |
| C-H | CON1CCC(c2cc[c]cc2)C1 + hydrogen atom ([H]) | 113.0 |
| C-H | CON1[CH]C(c2ccccc2)CC1 + hydrogen atom ([H]) | 92.9 |